# Computed vibrations (isolated molecules, harmonic)

## C=C[C@@H](CN)O/C=C\S(C)(=O)=O, C7H13NO3S

Frequencies (harmonic, cm-1): 36, 56, 71, 89, 115, 147, 193, 214, 223, 256, 277, 330, 342, 355, 379, 409, 480, 499, 521, 546, 645, 683, 712, 751, 825, 899, 909, 950, 956, 966, 981, 983, 1017, 1021, 1072, 1109, 1135, 1163, 1190, 1214, 1276, 1285, 1318, 1349, 1361, 1362, 1371, 1405, 1428, 1459, 1468, 1471, 1496, 1670, 1677, 1700, 3000, 3051, 3061, 3089, 3146, 3154, 3166, 3167, 3180, 3242, 3243, 3487, 3592
Zero-point energy: 5.541 eV
Entropy at 298.15 K (vibrations below 60 cm^-1 counted as 60): 485.9 J/(mol K)
Rotational constants (GHz): 1.579, 0.461, 0.417

## C#Cc1ccc2cccc(C(C)(C)C)c2c1, C16H16

Frequencies (harmonic, cm-1): 62, 81, 104, 116, 175, 182, 185, 226, 234, 278, 338, 343, 374, 379, 392, 398, 418, 457, 462, 538, 548, 552, 557, 591, 618, 660, 686, 691, 691, 768, 806, 808, 852, 878, 903, 924, 928, 948, 949, 972, 980, 992, 1026, 1051, 1056, 1100, 1163, 1166, 1185, 1211, 1238, 1240, 1259, 1281, 1307, 1349, 1396, 1398, 1406, 1407, 1434, 1471, 1481, 1488, 1498, 1499, 1510, 1517, 1533, 1543, 1616, 1645, 1665, 2162, 3032, 3036, 3039, 3102, 3103, 3111, 3114, 3150, 3151, 3177, 3180, 3197, 3208, 3230, 3264, 3462
Zero-point energy: 7.309 eV
Entropy at 298.15 K (vibrations below 60 cm^-1 counted as 60): 491.5 J/(mol K)
Rotational constants (GHz): 0.758, 0.452, 0.302

## CN(CS)C(=O)CCO, C5H11NO2S

Frequencies (harmonic, cm-1): 48, 68, 91, 114, 144, 188, 231, 303, 308, 357, 410, 451, 527, 570, 592, 628, 698, 772, 791, 904, 947, 982, 1050, 1074, 1108, 1136, 1154, 1208, 1231, 1262, 1316, 1334, 1375, 1404, 1437, 1451, 1455, 1460, 1487, 1506, 1510, 1537, 1697, 2705, 3033, 3035, 3039, 3090, 3097, 3108, 3108, 3170, 3174, 3783
Zero-point energy: 4.504 eV
Entropy at 298.15 K (vibrations below 60 cm^-1 counted as 60): 429.2 J/(mol K)
Rotational constants (GHz): 2.623, 0.725, 0.632

## CC(=O)c1ncnc(NC(=O)CO[C@@H]2CC[C@H]3CSCC[C@@H]32)n1, C15H20N4O3S

Frequencies (harmonic, cm-1): 14, 17, 21, 29, 46, 62, 76, 88, 99, 133, 141, 144, 177, 207, 214, 223, 276, 289, 310, 343, 356, 361, 367, 398, 421, 461, 481, 518, 522, 527, 550, 588, 618, 635, 686, 719, 722, 748, 754, 764, 776, 790, 803, 840, 842, 893, 912, 945, 961, 972, 980, 992, 1006, 1011, 1014, 1014, 1039, 1048, 1067, 1080, 1085, 1112, 1129, 1141, 1151, 1163, 1178, 1181, 1223, 1227, 1239, 1251, 1264, 1288, 1295, 1301, 1315, 1319, 1326, 1329, 1339, 1342, 1363, 1371, 1399, 1402, 1404, 1414, 1438, 1456, 1465, 1470, 1473, 1475, 1479, 1484, 1495, 1509, 1531, 1594, 1622, 1782, 1804, 2978, 3017, 3019, 3025, 3037, 3040, 3051, 3054, 3056, 3068, 3083, 3098, 3102, 3109, 3110, 3119, 3127, 3173, 3193, 3572
Zero-point energy: 9.531 eV
Entropy at 298.15 K (vibrations below 60 cm^-1 counted as 60): 646.7 J/(mol K)
Rotational constants (GHz): 0.486, 0.110, 0.093